Computed electron affinities of radicals (isolated molecules, 298.15 K, machine-learned potential, ±0.03 eV)

radical: anion; electron affinity (eV)
N#Cc1ccc([CH]C(=O)SCO)cc1: N#Cc1ccc([CH-]C(=O)SCO)cc1; 3.083
CC(C)(C)c1cccc(C[O])n1: CC(C)(C)c1cccc(C[O-])n1; 2.177
N#CC1=c2nccnc2=N[N]1: N#Cc1[n-]nc2nccnc12; 4.189
N#C[CH]CCOC=O: N#C[CH-]CCOC=O; 1.749
C=CCN[C](C(=O)O)N(C)C: C=CCN[C-](C(=O)O)N(C)C; 1.251
[C]#Cc1cccc2ccc(OC(C)=O)cc12: [C-]#Cc1cccc2ccc(OC(C)=O)cc12; 3.340
C#Cc1cccc2ccc(OC([CH2])=O)cc12: C#Cc1cccc2ccc(OC([CH2-])=O)cc12; 2.338
[CH2]S(=O)(=O)c1cccc2cc(S)[nH]c12: [CH2-]S(=O)(=O)c1cccc2cc(S)[nH]c12; 2.588
CS(=O)(=O)c1cccc2cc([S])[nH]c12: CS(=O)(=O)c1cccc2cc([S-])[nH]c12; 2.770
CS(=O)(=O)c1cccc2c1[N]C(S)=C2: CS(=O)(=O)c1cccc2cc(S)[n-]c12; 3.220